Calculated conformers (isolated molecules, atoms numbered as in the SMILES, hydrogens last, ±0.4 kJ/mol)

**CO[C@@H]1CCOC[C@@H]2CCNC[C@]21[C@H](C)CCCCc1cnn[nH]1**

conformer: shape | ΔE (kJ/mol)
1: C1-O2-C3-C4 -91°; C12-C13-C14-C15 66°; C13-C14-C16-C17 -127°; C14-C16-C17-C18 -47°; C16-C17-C18-C19 171°; hydrogen bond N24-H···O6 1.99 Å | 0.0
2: C1-O2-C3-C4 -94°; C12-C13-C14-C15 -75°; C13-C14-C16-C17 -170°; C14-C16-C17-C18 50°; C16-C17-C18-C19 49°; hydrogen bond N24-H···O2 1.99 Å | 2.1
3: C1-O2-C3-C4 -90°; C12-C13-C14-C15 61°; C13-C14-C16-C17 -166°; C14-C16-C17-C18 169°; C16-C17-C18-C19 176° | 7.4
4: C1-O2-C3-C4 -91°; C12-C13-C14-C15 59°; C13-C14-C16-C17 80°; C14-C16-C17-C18 159°; C16-C17-C18-C19 83° | 15.7
5: C1-O2-C3-C4 -85°; C12-C13-C14-C15 -164°; C13-C14-C16-C17 -137°; C14-C16-C17-C18 -176°; C16-C17-C18-C19 71°; C7 on C8 equatorial; C14 on C13 axial; C3 on C13 equatorial | 16.2

**CO[C@@H]1CCOC[C@H]2CCNC[C@@]21[C@H](C)CCCCc1cnn[nH]1**

1: C1-O2-C3-C4 -86°; C12-C13-C14-C15 -39°; C13-C14-C16-C17 -149°; C14-C16-C17-C18 -171°; C16-C17-C18-C19 -53°; C7 on C8 equatorial; C14 on C13 axial; C3 on C13 equatorial; hydrogen bond N24-H···O6 1.89 Å | 0.0
2: C1-O2-C3-C4 -81°; C12-C13-C14-C15 -71°; C13-C14-C16-C17 169°; C14-C16-C17-C18 62°; C16-C17-C18-C19 69°; C7 on C8 equatorial; C14 on C13 axial; C3 on C13 equatorial | 27.4
3: C1-O2-C3-C4 -83°; C12-C13-C14-C15 73°; C13-C14-C16-C17 -154°; C14-C16-C17-C18 -179°; C16-C17-C18-C19 60°; C7 on C8 equatorial; C14 on C13 axial; C3 on C13 equatorial | 29.9

**CO[C@@H]1CCS1**

1: C1-O2-C3-C4 173° | 0.0
2: C1-O2-C3-C4 176° | 0.7
3: C1-O2-C3-C4 50° | 6.5
4: C1-O2-C3-C4 53° | 6.9
5: C1-O2-C3-C4 -80° | 12.9

**CO[C@@H]1CCS[C@@H](O)C1**

1: C1-O2-C3-C4 -159°; S6-C7-O8-H19 -49°; O2 on C3 equatorial; O8 on C7 axial | 0.0
2: C1-O2-C3-C4 66°; S6-C7-O8-H19 -50°; O2 on C3 equatorial; O8 on C7 axial | 8.5
3: C1-O2-C3-C4 -77°; S6-C7-O8-H19 177°; O2 on C3 equatorial; O8 on C7 axial | 13.5
4: C1-O2-C3-C4 -81°; S6-C7-O8-H19 -46° | 15.1
5: C1-O2-C3-C4 57°; S6-C7-O8-H19 178°; O2 on C3 equatorial; O8 on C7 axial | 21.3

**CO[C@@H]1CCS[C@@H](OCCS[C@H]2CCSc3[nH]cnc3C2)S1**

1: C1-O2-C3-C4 -165°; S6-C7-O8-C9 -169°; C7-O8-C9-C10 170°; O8-C9-C10-S11 48°; C9-C10-S11-C12 51°; O2 on C3 equatorial; O8 on C7 axial | 0.0
2: C1-O2-C3-C4 -164°; S6-C7-O8-C9 -140°; C7-O8-C9-C10 80°; O8-C9-C10-S11 -153°; C9-C10-S11-C12 77°; O2 on C3 axial; O8 on C7 equatorial | 2.6
3: C1-O2-C3-C4 -164°; S6-C7-O8-C9 -71°; C7-O8-C9-C10 166°; O8-C9-C10-S11 -61°; C9-C10-S11-C12 -52°; O2 on C3 equatorial; O8 on C7 axial | 5.0
4: C1-O2-C3-C4 -165°; S6-C7-O8-C9 62°; C7-O8-C9-C10 177°; O8-C9-C10-S11 -62°; C9-C10-S11-C12 -154°; O2 on C3 axial; O8 on C7 equatorial | 16.2
5: C1-O2-C3-C4 -165°; S6-C7-O8-C9 -153°; C7-O8-C9-C10 -172°; O8-C9-C10-S11 71°; C9-C10-S11-C12 -179°; O2 on C3 axial; O8 on C7 equatorial | 25.5

**CO[C@@H]1CCS[C@H](OCCS[C@@H]2CCSc3[nH]cnc3C2)S1**

1: C1-O2-C3-C4 -168°; S6-C7-O8-C9 60°; C7-O8-C9-C10 154°; O8-C9-C10-S11 -73°; C9-C10-S11-C12 88° | 0.0
2: C1-O2-C3-C4 60°; S6-C7-O8-C9 59°; C7-O8-C9-C10 157°; O8-C9-C10-S11 -75°; C9-C10-S11-C12 84° | 1.2
3: C1-O2-C3-C4 62°; S6-C7-O8-C9 164°; C7-O8-C9-C10 -177°; O8-C9-C10-S11 73°; C9-C10-S11-C12 -64° | 3.0
4: C1-O2-C3-C4 -163°; S6-C7-O8-C9 175°; C7-O8-C9-C10 -54°; O8-C9-C10-S11 -41°; C9-C10-S11-C12 -63°; O2 on C3 axial; O8 on C7 axial | 5.3
5: C1-O2-C3-C4 -178°; S6-C7-O8-C9 68°; C7-O8-C9-C10 173°; O8-C9-C10-S11 -59°; C9-C10-S11-C12 -158°; O2 on C3 axial; O8 on C7 axial | 8.2